Bond dissociation enthalpies, calculated (gas phase, 298.15 K, some bonds left out, machine-learned potential, ±0.5 kcal/mol):

OOCCBr:

bond  radicals formed  bond dissociation enthalpy (kcal/mol)
C-H   OOC[CH]Br + [H]  99.2
O-H   [O]OCCBr + [H]   86.5
C-Br  [CH2]COO + [Br]  71.2
C-O   [O]O + [CH2]CBr  67.4
O-O   [OH] + [O]CCBr   44.2

OOCCC(F)(F)F:

bond  radicals formed        bond dissociation enthalpy (kcal/mol)
C-F   OOCC[C](F)F + [F]      127.2
C-H   OOC[CH]C(F)(F)F + [H]  102.9
C-C   [CH2]COO + F[C](F)F    101.2
O-H   [O]OCCC(F)(F)F + [H]   86.5
C-O   [O]O + [CH2]CC(F)(F)F  69.8
O-O   [OH] + [O]CCC(F)(F)F   44.5

OOCCC1CC1:

bond  radicals formed      bond dissociation enthalpy (kcal/mol)
C-H   OOCCC1[CH]C1 + [H]   108.9
C-H   OOCC[C]1CC1 + [H]    106.4
C-C   [CH2]COO + [CH]1CC1  99.0
C-H   OOC[CH]C1CC1 + [H]   96.5
O-H   [O]OCCC1CC1 + [H]    84.8
C-O   [O]O + [CH2]CC1CC1   70.1
O-O   [OH] + [O]CCC1CC1    43.8

OOCCCCl:

bond  radicals formed     bond dissociation enthalpy (kcal/mol)
C-H   OOC[CH]CCl + [H]    99.3
C-H   OOCC[CH]Cl + [H]    98.1
C-C   [CH2]COO + [CH2]Cl  90.2
O-H   [O]OCCCCl + [H]     85.8
C-Cl  [CH2]CCOO + [Cl]    85.6
C-O   [O]O + [CH2]CCCl    71.2
O-O   [OH] + [O]CCCCl     44.4

OOCCc1cccs1:

bond  radicals formed       bond dissociation enthalpy (kcal/mol)
C-H   OOCCc1cc[c]s1 + [H]   117.7
C-H   OOCCc1c[c]cs1 + [H]   115.3
C-H   OOCCc1[c]ccs1 + [H]   115.3
C-C   [CH2]COO + [c]1cccs1  108.6
C-H   OOC[CH]c1cccs1 + [H]  85.9
O-H   [O]OCCc1cccs1 + [H]   85.6
C-O   [O]O + [CH2]Cc1cccs1  70.5
O-O   [OH] + [O]CCc1cccs1   44.2

C#CC(C)OS(C)(=O)=O:

bond  radicals formed               bond dissociation enthalpy (kcal/mol)
C-H   [C]#CC(C)OS(C)(=O)=O + [H]    133.8
C-C   [C]#C + C[CH]OS(C)(=O)=O      119.6
C-H   C#CC(C)OS([CH2])(=O)=O + [H]  105.2
C-H   C#CC([CH2])OS(C)(=O)=O + [H]  103.7
C-H   C#C[C](C)OS(C)(=O)=O + [H]    88.3
O-S   C#CC(C)[O] + C[S](=O)=O       81.4
C-C   C#C[CH]OS(C)(=O)=O + [CH3]    80.8
C-S   C#CC(C)O[S](=O)=O + [CH3]     77.2
C-O   C#C[CH]C + CS([O])(=O)=O      73.8

CC(Br)OS(C)(=O)=O:

bond  radicals formed              bond dissociation enthalpy (kcal/mol)
C-H   [CH2]S(=O)(=O)OC(C)Br + [H]  104.6
C-H   [CH2]C(Br)OS(C)(=O)=O + [H]  101.3
C-H   C[C](Br)OS(C)(=O)=O + [H]    99.6
C-C   [CH3] + CS(=O)(=O)O[CH]Br    93.6
C-O   C[CH]Br + CS([O])(=O)=O      87.3
C-S   CC(Br)O[S](=O)=O + [CH3]     79.4
O-S   CC([O])Br + C[S](=O)=O       79.1
C-Br  C[CH]OS(C)(=O)=O + [Br]      69.4

CC(C)OS(C)(=O)=O:

bond  radicals formed             bond dissociation enthalpy (kcal/mol)
C-H   [CH2]S(=O)(=O)OC(C)C + [H]  105.2
C-H   [CH2]C(C)OS(C)(=O)=O + [H]  103.2
C-H   C[C](C)OS(C)(=O)=O + [H]    98.8
C-C   [CH3] + C[CH]OS(C)(=O)=O    90.1
C-O   C[CH]C + CS([O])(=O)=O      89.7
O-S   CC(C)[O] + C[S](=O)=O       82.9
C-S   CC(C)O[S](=O)=O + [CH3]     77.8